# Computed geometry (isolated molecules, Å, at the energy minimum)

## COCCOC(=O)COC(C)=O, C7H12O5

24
COCCOC(=O)COC(C)=O C7H12O5
H -1.222 -2.917 3.371
C -1.731 -2.246 2.685
H 0.985 -0.470 -2.286
C 0.733 0.606 0.806
H -2.110 -1.402 3.260
H -0.781 -0.466 -2.139
C 0.988 2.214 -0.889
H -0.576 2.979 -2.086
O 0.375 -1.308 2.233
O -0.967 -1.673 0.472
H 2.194 -0.525 1.878
H -2.553 -2.751 2.191
H 0.762 2.946 -0.115
H 1.485 -1.365 0.480
H -0.022 -0.582 -3.743
O 1.432 0.992 -0.267
C -0.775 -1.730 1.658
O 0.039 1.268 -2.939
C -0.227 1.997 -1.765
H -1.023 1.523 -1.184
C 0.059 -0.138 -2.756
C 1.278 -0.709 1.322
H 1.833 2.542 -1.487
O -0.175 1.215 1.301

Rotational constants (GHz): 1.631, 0.543, 0.476

## O=C/C=C/C=N/F, C4H4FNO

11
O=C/C=C/C=N/F C4H4FNO
F -1.796 1.346 2.924
O 2.062 -1.127 -2.342
H 0.050 -1.013 -2.421
C 0.827 -0.273 -0.519
C 0.988 -0.847 -1.862
H 0.229 0.795 1.935
C -0.604 0.576 1.276
N -1.810 0.807 1.633
C -0.394 0.010 -0.041
H 1.728 -0.094 0.054
H -1.278 -0.181 -0.638

Rotational constants (GHz): 26.075, 0.819, 0.794